Conformers, calculated (isolated molecules, atoms numbered as in the SMILES, hydrogens last, ±0.4 kJ/mol)

N[C@H]1CCO[C@H](O)[C@@H]1NC(=O)c1cnccn1

{"conformer": "1", "shape": "H18-N1-C2-C3 175°; O5-C6-O7-H26 63°; C6-C8-N9-C10 135°; C8-N9-C10-O11 2°; N9-C10-C12-C13 -179°; N1 on C2 equatorial; O7 on C6 axial; N9 on C8 equatorial", "delta_e_kj_per_mol": 0.0}
{"conformer": "2", "shape": "H18-N1-C2-C3 67°; O5-C6-O7-H26 64°; C6-C8-N9-C10 108°; C8-N9-C10-O11 5°; N9-C10-C12-C13 -177°; N1 on C2 equatorial; O7 on C6 axial; N9 on C8 equatorial", "delta_e_kj_per_mol": 6.4}
{"conformer": "3", "shape": "H18-N1-C2-C3 54°; O5-C6-O7-H26 -134°; C6-C8-N9-C10 -73°; C8-N9-C10-O11 5°; N9-C10-C12-C13 -178°; N1 on C2 equatorial; O7 on C6 axial; N9 on C8 equatorial; hydrogen bond O7-H···O11 1.80 Å", "delta_e_kj_per_mol": 8.2}
{"conformer": "4", "shape": "H18-N1-C2-C3 176°; O5-C6-O7-H26 56°; C6-C8-N9-C10 159°; C8-N9-C10-O11 5°; N9-C10-C12-C13 -178°; N1 on C2 axial; O7 on C6 equatorial; N9 on C8 axial", "delta_e_kj_per_mol": 10.0}
{"conformer": "5", "shape": "H18-N1-C2-C3 -66°; O5-C6-O7-H26 53°; C6-C8-N9-C10 160°; C8-N9-C10-O11 5°; N9-C10-C12-C13 -178°; N1 on C2 axial; O7 on C6 equatorial; N9 on C8 axial", "delta_e_kj_per_mol": 17.6}

CC(=O)CO

{"conformer": "1", "shape": "C1-C2-C4-O5 -180°; C2-C4-O5-H11 0°; hydrogen bond O5-H···O3 2.02 Å", "delta_e_kj_per_mol": 0.0}
{"conformer": "2", "shape": "C1-C2-C4-O5 -19°; C2-C4-O5-H11 -82°", "delta_e_kj_per_mol": 17.2}

C#C[C@H]1CCC(=O)[C@H](C(=O)O)C1

{"conformer": "1", "shape": "C6-C8-C9-O10 -175°; C8-C9-O11-H20 -4°; hydrogen bond O11-H···O7 1.70 Å", "delta_e_kj_per_mol": 0.0}
{"conformer": "2", "shape": "C6-C8-C9-O10 -99°; C8-C9-O11-H20 -176°", "delta_e_kj_per_mol": 1.9}
{"conformer": "3", "shape": "C6-C8-C9-O10 97°; C8-C9-O11-H20 176°", "delta_e_kj_per_mol": 5.8}
{"conformer": "4", "shape": "C6-C8-C9-O10 -20°; C8-C9-O11-H20 179°", "delta_e_kj_per_mol": 6.7}
{"conformer": "5", "shape": "C6-C8-C9-O10 -133°; C8-C9-O11-H20 178°", "delta_e_kj_per_mol": 6.8}

C#C[C@H]1CCC(=O)[C@@H](C(=O)O)C1

{"conformer": "1", "shape": "C6-C8-C9-O10 -178°; C8-C9-O11-H20 -1°; hydrogen bond O11-H···O7 1.71 Å", "delta_e_kj_per_mol": 0.0}
{"conformer": "2", "shape": "C6-C8-C9-O10 98°; C8-C9-O11-H20 176°", "delta_e_kj_per_mol": 1.6}
{"conformer": "3", "shape": "C6-C8-C9-O10 -2°; C8-C9-O11-H20 179°", "delta_e_kj_per_mol": 4.4}
{"conformer": "4", "shape": "C6-C8-C9-O10 -98°; C8-C9-O11-H20 -177°", "delta_e_kj_per_mol": 4.6}

O=C(NC1CCCCC1)NC1CCCC1

{"conformer": "1", "shape": "O1-C2-N3-C4 13°; C2-N3-C4-C5 -161°; O1-C2-N10-C11 12°; C2-N10-C11-C12 79°; N3 on C4 equatorial", "delta_e_kj_per_mol": 0.0}
{"conformer": "2", "shape": "O1-C2-N3-C4 13°; C2-N3-C4-C5 -160°; O1-C2-N10-C11 14°; C2-N10-C11-C12 72°; N3 on C4 equatorial", "delta_e_kj_per_mol": 0.7}
{"conformer": "3", "shape": "O1-C2-N3-C4 -12°; C2-N3-C4-C5 160°; O1-C2-N10-C11 13°; C2-N10-C11-C12 -165°; N3 on C4 equatorial", "delta_e_kj_per_mol": 2.9}
{"conformer": "4", "shape": "O1-C2-N3-C4 -13°; C2-N3-C4-C5 -75°; O1-C2-N10-C11 -164°; C2-N10-C11-C12 154°; N3 on C4 equatorial", "delta_e_kj_per_mol": 4.2}

C[Si](C)(C)C(=O)Cc1cccs1

{"conformer": "1", "shape": "C1-Si2-C5-O6 -141°; Si2-C5-C7-C8 57°; C5-C7-C8-C9 -110°", "delta_e_kj_per_mol": 0.0}
{"conformer": "2", "shape": "C1-Si2-C5-O6 -143°; Si2-C5-C7-C8 64°; C5-C7-C8-C9 59°", "delta_e_kj_per_mol": 0.5}
{"conformer": "3", "shape": "C1-Si2-C5-O6 -58°; Si2-C5-C7-C8 -59°; C5-C7-C8-C9 -41°", "delta_e_kj_per_mol": 1.7}